Computed enthalpies of homolysis of C=C(O)CCCl (isolated molecules, 298.15 K, machine-learned potential, ±1.8 kJ/mol)

{"bond": "C-C", "radicals_formed": "[CH2]C(=C)O + [CH2]Cl", "enthalpy_of_homolysis_kj_per_mol": 320}
{"bond": "O-H", "radicals_formed": "C=C([O])CCCl + hydrogen atom ([H])", "enthalpy_of_homolysis_kj_per_mol": 355}
{"bond": "C-Cl", "radicals_formed": "[CH2]CC(=C)O + chlorine atom ([Cl])", "enthalpy_of_homolysis_kj_per_mol": 356}
{"bond": "C-H", "radicals_formed": "C=C(O)[CH]CCl + hydrogen atom ([H])", "enthalpy_of_homolysis_kj_per_mol": 372}
{"bond": "C-H", "radicals_formed": "C=C(O)C[CH]Cl + hydrogen atom ([H])", "enthalpy_of_homolysis_kj_per_mol": 411}
{"bond": "C-C", "radicals_formed": "C=[C]O + [CH2]CCl", "enthalpy_of_homolysis_kj_per_mol": 424}
{"bond": "C-O", "radicals_formed": "C=[C]CCCl + hydroxyl radical ([OH])", "enthalpy_of_homolysis_kj_per_mol": 460}
{"bond": "C-H", "radicals_formed": "[CH]=C(O)CCCl + hydrogen atom ([H])", "enthalpy_of_homolysis_kj_per_mol": 475}